Table cut from calcium oxide, Ca19O19, computed

Root-mean-square spreads of the atoms along three axes (Å): as cut 3.4 × 3.2 × 2.5, relaxed 2.5 × 2.4 × 1.7

Energy released: 40.7 eV, ±2%